# Deprotonation enthalpies of C#CC1CN1CCO, computed (gas phase, 298.15 K, ±0.02 eV)

ion formed: atom | deprotonation enthalpy (eV)
[C-]#CC1CN1CCO: C | 15.986
C#CC1CN1CC[O-]: O | 16.029